Effects of one substituent (computed, gas phase, 298.15 K, machine-learned potential, ±0.6 kcal/mol):

Bond dissociation enthalpy:

substituent,molecule,product,bond dissociation enthalpy (kcal/mol)
2-thienyl,O=C(CB(O)O)NCc1cccs1,O=C(CB(O)O)N[CH]c1cccs1 + [H],80.6
4-nitrophenyl,O=C(CB(O)O)NCc1ccc([N+](=O)[O-])cc1,O=C(CB(O)O)N[CH]c1ccc([N+](=O)[O-])cc1 + [H],81.7
phenyl,O=C(CB(O)O)NCc1ccccc1,O=C(CB(O)O)N[CH]c1ccccc1 + [H],84.4
mercapto,O=C(CB(O)O)NCS,O=C(CB(O)O)N[CH]S + [H],92.4
methoxymethyl,COCCNC(=O)CB(O)O,COC[CH]NC(=O)CB(O)O + [H],93.8
H,CNC(=O)CB(O)O,[CH2]NC(=O)CB(O)O + [H],94.1
fluoromethyl,O=C(CB(O)O)NCCF,O=C(CB(O)O)N[CH]CF + [H],94.2

Deprotonation enthalpy:

substituent,molecule,product,deprotonation enthalpy (kcal/mol)
nitro,CC(=O)C(NC(=O)c1ccccc1)[N+](=O)[O-],CC(=O)[C-](NC(=O)c1ccccc1)[N+](=O)[O-],328.1
cyano,CC(=O)C(C#N)NC(=O)c1ccccc1,CC(=O)[C-](C#N)NC(=O)c1ccccc1,328.4
formyl,CC(=O)C(C=O)NC(=O)c1ccccc1,CC(=O)[C-](C=O)NC(=O)c1ccccc1,330.5
vinyl,C=CC(NC(=O)c1ccccc1)C(C)=O,C=C[C-](NC(=O)c1ccccc1)C(C)=O,340.5
methylthio,CSC(NC(=O)c1ccccc1)C(C)=O,CS[C-](NC(=O)c1ccccc1)C(C)=O,345.6
mercapto,CC(=O)C(S)NC(=O)c1ccccc1,CC(=O)[C-](S)NC(=O)c1ccccc1,346.7
ethyl,CCC(NC(=O)c1ccccc1)C(C)=O,CC[C-](NC(=O)c1ccccc1)C(C)=O,353.4
isopropyl,CC(=O)C(NC(=O)c1ccccc1)C(C)C,CC(=O)[C-](NC(=O)c1ccccc1)C(C)C,354.2

Hydrogenation of the C=O bond with [H][H]:

substituent,molecule,product,reaction enthalpy (kcal/mol)
nitro,Cc1ccc(C(C=O)C[N+](=O)[O-])cc1,Cc1ccc(C(CO)C[N+](=O)[O-])cc1,-18.2
H,Cc1ccc(C(C)C=O)cc1,Cc1ccc(C(C)CO)cc1,-17.6
isopropenyl,C=C(C)CC(C=O)c1ccc(C)cc1,C=C(C)CC(CO)c1ccc(C)cc1,-17.3
methoxycarbonyl,COC(=O)CC(C=O)c1ccc(C)cc1,COC(=O)CC(CO)c1ccc(C)cc1,-16.9
cyclobutyl,Cc1ccc(C(C=O)CC2CCC2)cc1,Cc1ccc(C(CO)CC2CCC2)cc1,-16.6
dimethylphosphino,Cc1ccc(C(C=O)CP(C)C)cc1,Cc1ccc(C(CO)CP(C)C)cc1,-16.6
dihydroxyboryl,Cc1ccc(C(C=O)CB(O)O)cc1,Cc1ccc(C(CO)CB(O)O)cc1,-16.5